Computed electron affinities of radicals (gas phase, 298.15 K, ±0.5 kcal/mol):

radical	anion	electron affinity (kcal/mol)
[CH2]C(=O)NCOC(=O)NCS	[CH2-]C(=O)NCOC(=O)NCS	44.0
[O]CCC1C=CCC=C1	[O-]CCC1C=CCC=C1	46.7
C#Cc1ccc([NH])cc1C(N)=O	C#Cc1ccc([NH-])cc1C(N)=O	52.7
CC(=O)NCOC(=O)NC[S]	CC(=O)NCOC(=O)NC[S-]	61.7
C#Cc1ccc(N)cc1C([NH])=O	C#Cc1ccc(N)cc1C([NH-])=O	68.2
CC(=O)[N]COC(=O)NCS	CC(=O)[N-]COC(=O)NCS	72.0
CSc1ccc2c(c1)[N]C=N2	CSc1ccc2nc[n-]c2c1	72.4
[C]#CC1CCC(c2ccccc2)C1	[C-]#CC1CCC(c2ccccc2)C1	72.5
CC1CCN(C([O])=O)C1	CC1CCN(C(=O)[O-])C1	74.1
[C]#Cc1ccc(N)cc1C(N)=O	[C-]#Cc1ccc(N)cc1C(N)=O	77.8
CC(=O)NCOC(=O)[N]CS	CC(=O)NCOC(=O)[N-]CS	78.9